Computed electron affinities of radicals (isolated molecules, 298.15 K, from a machine-learned potential, ±2 kJ/mol):

| radical | anion | electron affinity (kJ/mol) |
| --- | --- | --- |
| O=C([CH]C1CC1)Nc1cccc(S)c1 | O=C([CH-]C1CC1)Nc1cccc(S)c1 | 175.6 |
| O=C(CC1CC1)Nc1cccc([S])c1 | O=C(CC1CC1)Nc1cccc([S-])c1 | 240.0 |
| O=C(CC1CC1)[N]c1cccc(S)c1 | O=C(CC1CC1)[N-]c1cccc(S)c1 | 281.0 |